# Electron affinities of radicals, computed (gas phase, 298.15 K, ±0.5 kcal/mol)

radical: anion, electron affinity (kcal/mol)
COOCC(=O)O[CH]C(N)=O: COOCC(=O)O[CH-]C(N)=O, 41.5
COCOC(=O)[CH]c1ccccc1: COCOC(=O)[CH-]c1ccccc1, 51.0
COOCC(=O)OC[S]: COOCC(=O)OC[S-], 60.0
COP(=O)([CH]C(=O)OCC(C)C)OC: COP(=O)([CH-]C(=O)OCC(C)C)OC, 66.1
COOCC(=O)OCC([NH])=O: COOCC(=O)OCC([NH-])=O, 73.9
COP(=O)([CH]C(=O)OCC(F)(F)F)OC: COP(=O)([CH-]C(=O)OCC(F)(F)F)OC, 75.2